Deprotonation enthalpies (calculated, isolated molecules, 298.15 K, machine-learned potential, ±1.8 kJ/mol):

**C=CCCCS**

ion formed  atom  deprotonation enthalpy (kJ/mol)
C=CCCC[S-]  S     1474.4

**CC#CCCCC=O**

ion formed      atom  deprotonation enthalpy (kJ/mol)
CC#CCC[CH-]C=O  C     1512.5

**CC#CCCCO**

ion formed   atom  deprotonation enthalpy (kJ/mol)
CC#CCCC[O-]  O     1563.5